**Conformers, computed (isolated molecules, atoms numbered as in the SMILES, hydrogens last, ±0.004 eV)**

CS/C(O)=C/C(=O)Cc1cccs1:

conformer: shape | relative energy (eV)
- 1: C1-S2-C3-O4 1°; S2-C3-O4-H17 180°; C3-C5-C6-O7 0°; C5-C6-C8-C9 -16°; C6-C8-C9-C10 100°; hydrogen bond O4-H···O7 1.52 Å | 0.000
- 2: C1-S2-C3-O4 1°; S2-C3-O4-H17 180°; C3-C5-C6-O7 0°; C5-C6-C8-C9 -76°; C6-C8-C9-C10 -72°; hydrogen bond O4-H···O7 1.55 Å | 0.025
- 3: C1-S2-C3-O4 0°; S2-C3-O4-H17 -180°; C3-C5-C6-O7 -1°; C5-C6-C8-C9 -81°; C6-C8-C9-C10 -76°; hydrogen bond O4-H···O7 1.55 Å | 0.026
- 4: C1-S2-C3-O4 -3°; S2-C3-O4-H17 -180°; C3-C5-C6-O7 -1°; C5-C6-C8-C9 -85°; C6-C8-C9-C10 -86°; hydrogen bond O4-H···O7 1.54 Å | 0.031
- 5: C1-S2-C3-O4 0°; S2-C3-O4-H17 180°; C3-C5-C6-O7 -1°; C5-C6-C8-C9 -94°; C6-C8-C9-C10 -81°; hydrogen bond O4-H···O7 1.54 Å | 0.032

CS/C(O)=C\C(=O)Cc1ccncc1:

- 1: C1-S2-C3-O4 -141°; S2-C3-O4-H18 18°; C3-C5-C6-O7 8°; C5-C6-C8-C9 76°; C6-C8-C9-C10 -110° | 0.000
- 2: C1-S2-C3-O4 -138°; S2-C3-O4-H18 17°; C3-C5-C6-O7 1°; C5-C6-C8-C9 -76°; C6-C8-C9-C10 -61° | 0.020
- 3: C1-S2-C3-O4 -136°; S2-C3-O4-H18 17°; C3-C5-C6-O7 0°; C5-C6-C8-C9 171°; C6-C8-C9-C10 -114° | 0.043
- 4: C1-S2-C3-O4 -66°; S2-C3-O4-H18 -17°; C3-C5-C6-O7 178°; C5-C6-C8-C9 -68°; C6-C8-C9-C10 153° | 0.060

CS/C(O)=C\C(C)=O:

- 1: C1-S2-C3-O4 -135°; S2-C3-O4-H12 16°; C3-C5-C6-C7 178° | 0.000
- 2: C1-S2-C3-O4 -133°; S2-C3-O4-H12 16°; C3-C5-C6-C7 177° | 0.000
- 3: C1-S2-C3-O4 -7°; S2-C3-O4-H12 179°; C3-C5-C6-C7 1° | 0.031
- 4: C1-S2-C3-O4 -63°; S2-C3-O4-H12 -20°; C3-C5-C6-C7 -5° | 0.117